## Computed conformers of CC(C)(C)CC=C=Cc1ccc(C(F)(F)F)cc1 (isolated molecules, atoms numbered as in the SMILES, hydrogens last, ±0.4 kJ/mol)

conformer  shape                                                                          relative energy (kJ/mol)
1          C1-C2-C5-C6 178°; C2-C5-C6-C7 -119°; C7-C8-C9-C10 177°; C11-C12-C13-F14 170°   0.00
2          C1-C2-C5-C6 -178°; C2-C5-C6-C7 121°; C7-C8-C9-C10 -175°; C11-C12-C13-F14 -55°  0.05
3          C1-C2-C5-C6 63°; C2-C5-C6-C7 -111°; C7-C8-C9-C10 -1°; C11-C12-C13-F14 -37°     0.68
4          C1-C2-C5-C6 -65°; C2-C5-C6-C7 107°; C7-C8-C9-C10 -2°; C11-C12-C13-F14 -158°    0.78
5          C1-C2-C5-C6 61°; C2-C5-C6-C7 120°; C7-C8-C9-C10 1°; C11-C12-C13-F14 -147°      1.21